Geometry (computed, gas phase, Å, at the energy minimum)

34
C11H19NO2S
H -2.1803 0.5986 -1.5726
H 0.8398 -0.8774 2.5641
C -0.5839 -1.5619 -2.2186
H -2.0193 -0.8915 1.6060
C -0.9333 0.1531 0.1288
C -0.1779 -0.4921 2.5965
H -0.6655 -0.9930 3.4322
H 2.4810 0.3280 -0.5540
C 1.6817 1.7408 0.8752
C 1.5576 1.6705 2.3911
C -2.1046 -0.1765 -0.8075
H -2.7200 -1.7251 -2.1857
C -1.9133 -1.5339 -1.4765
H 2.2879 0.9738 2.8084
H -0.6511 -0.8917 -3.0798
S -0.0636 1.2491 3.0695
O 1.1409 0.9859 -2.8078
H 2.6390 2.2191 0.6579
N 0.5747 -1.1319 -1.4200
H -1.0699 1.1655 0.5092
C 1.6409 0.3892 0.1390
C -0.9680 -0.8152 1.3196
H -1.9469 -2.3350 -0.7354
H 1.7718 -0.4392 0.8372
H -0.3631 -2.5557 -2.6061
H 0.9142 2.4072 0.4820
H 1.7708 2.6520 2.8155
H 1.4310 0.0612 -2.6841
H -3.0374 -0.1551 -0.2427
C 0.3687 0.1272 -0.6892
C 0.3576 1.2464 -1.7509
H 0.8475 -1.8584 -0.7709
H -0.6789 -1.8222 1.0048
O -0.2276 2.2879 -1.6349
SMILES: O=C(O)[C@@]12CCCSCC[C@@H]1CCCN2